# Conformers, computed (isolated molecules, atoms numbered as in the SMILES, hydrogens last, ±0.004 eV)

## CSCC#CCc1ccccc1

conformer,shape,relative energy (eV)
1,C1-S2-C3-C4 61°; C5-C6-C7-C8 -93°,0.000
2,C1-S2-C3-C4 61°; C5-C6-C7-C8 -87°,0.006
3,C1-S2-C3-C4 -60°; C5-C6-C7-C8 -93°,0.008
4,C1-S2-C3-C4 -61°; C5-C6-C7-C8 86°,0.010
5,C1-S2-C3-C4 -180°; C5-C6-C7-C8 -92°,0.058

## c1cc(CN[C@H]2Cc3n[nH]nc3[C@H]3NCNC[C@H]23)n[nH]1

conformer,shape,relative energy (eV)
1,C2-C3-C4-N5 71°; C3-C4-N5-C6 53°; C4-N5-C6-C7 61°; C12 on C13 equatorial; C6 on C18 equatorial,0.000
2,C2-C3-C4-N5 117°; C3-C4-N5-C6 163°; C4-N5-C6-C7 63°; C12 on C13 equatorial; C6 on C18 equatorial,0.032
3,C2-C3-C4-N5 -46°; C3-C4-N5-C6 -90°; C4-N5-C6-C7 64°; C12 on C13 equatorial; C6 on C18 equatorial,0.048
4,C2-C3-C4-N5 -51°; C3-C4-N5-C6 -68°; C4-N5-C6-C7 145°; C12 on C13 equatorial; C6 on C18 equatorial,0.068
5,C2-C3-C4-N5 -70°; C3-C4-N5-C6 164°; C4-N5-C6-C7 63°; C12 on C13 equatorial; C6 on C18 equatorial,0.079